**Mushroom cut from germanium, Ge36H40, heated, 1.5 ps at each temperature, calculated**

temperature (K)	bonds left from before heating	pieces	outcome
300	100%	1	holds its shape
700	100%	1	holds its shape
1100	100%	1	bends but holds
1600	100%	1	holds its shape
2200	91%	1	bends but holds